Bond dissociation enthalpy by substituent (computed, gas phase, 298.15 K, ±0.5 kcal/mol):

substituent     molecule                         product                                   bond dissociation enthalpy (kcal/mol)
4-nitrophenyl   CC(=C=O)Cc1ccc([N+](=O)[O-])cc1  CC(=C=O)[CH]c1ccc([N+](=O)[O-])cc1 + [H]  79.9
cyano           CC(=C=O)CC#N                     CC(=C=O)[CH]C#N + [H]                     80.8
silyl           CC(=C=O)C[SiH3]                  CC(=C=O)[CH][SiH3] + [H]                  84.9
trimethylsilyl  CC(=C=O)C[Si](C)(C)C             CC(=C=O)[CH][Si](C)(C)C + [H]             85.7
methoxy         COCC(C)=C=O                      CO[CH]C(C)=C=O + [H]                      89.5
hydroxymethyl   CC(=C=O)CCO                      CC(=C=O)[CH]CO + [H]                      89.6
H               CC(C)=C=O                        [CH2]C(C)=C=O + [H]                       89.9

substituent        molecule               product                      bond dissociation enthalpy (kcal/mol)
phenyl             C=C(C)CC(N=O)c1ccccc1  C=C(C)C[CH]c1ccccc1 + [N]=O  28.0
dimethylamino      C=C(C)CC(N=O)N(C)C     C=C(C)C[CH]N(C)C + [N]=O     33.4
acetamido          C=C(C)CC(N=O)NC(C)=O   C=C(C)C[CH]NC(C)=O + [N]=O   34.6
dimethylphosphino  C=C(C)CC(N=O)P(C)C     C=C(C)C[CH]P(C)C + [N]=O     36.9
H                  C=C(C)CCN=O            [CH2]CC(=C)C + [N]=O         39.8
allyl              C=CCC(CC(=C)C)N=O      C=CC[CH]CC(=C)C + [N]=O      39.8

substituent                molecule                         product                                  bond dissociation enthalpy (kcal/mol)
H                          OC(O)CC1CC1                      [O]C(O)CC1CC1 + [H]                      105.7
fluoromethyl               OC(O)(CF)CC1CC1                  [O]C(O)(CF)CC1CC1 + [H]                  107.3
methyl                     CC(O)(O)CC1CC1                   CC([O])(O)CC1CC1 + [H]                   107.4
cyclopropyl                OC(O)(CC1CC1)C1CC1               [O]C(O)(CC1CC1)C1CC1 + [H]               107.7
4-(trifluoromethyl)phenyl  OC(O)(CC1CC1)c1ccc(C(F)(F)F)cc1  [O]C(O)(CC1CC1)c1ccc(C(F)(F)F)cc1 + [H]  108.1
acetoxy                    CC(=O)OC(O)(O)CC1CC1             CC(=O)OC([O])(O)CC1CC1 + [H]             110.7